Reaction thermochemistry, computed (isolated molecules, 298.15 K, machine-learned potential, ±0.6 kcal/mol)

reaction: type | ΔH (kcal/mol)
NC1CN(O)CCO1 + chlorine, ClCl ⇌ NC1CN(O)C(Cl)CO1 + hydrogen chloride, Cl: chlorination of a saturated carbon | -32.7
NC1CN(O)CCO1 + chlorine, ClCl ⇌ NC1(Cl)CN(O)CCO1 + hydrogen chloride, Cl: chlorination of a saturated carbon | -32.9
COC1CC2CCSC21 + chlorine, ClCl ⇌ ClCOC1CC2CCSC21 + hydrogen chloride, Cl: chlorination of a saturated carbon | -32.7
COC1CC2CCSC21 + chlorine, ClCl ⇌ COC1CC2(Cl)CCSC12 + hydrogen chloride, Cl: chlorination of a saturated carbon | -32.1
C1CC2NNCC2N1 + chlorine, ClCl ⇌ ClC12CNNC1CCN2 + hydrogen chloride, Cl: chlorination of a saturated carbon | -35.8
C1CC2NNCC2N1 + chlorine, ClCl ⇌ ClC1CNC2CNNC12 + hydrogen chloride, Cl: chlorination of a saturated carbon | -31.6
N#CCOCCN + chlorine, ClCl ⇌ N#CCOCC(N)Cl + hydrogen chloride, Cl: chlorination of a saturated carbon | -33.6
N#CCOCCN + methane, C ⇌ acetonitrile, CC#N + COCCN: exchange of groups with methane | 0.1
C#Cn1nnc(S)n1 + hydrogen, [H][H] ⇌ C=Cn1nnc(S)n1: hydrogenation of the C#C bond to C=C | -56.8
C=CC(F)CC(F)C=C + hydrogen, [H][H] ⇌ C=CC(F)CC(F)CC: hydrogenation of the C=C bond | -31.9
C=CC(F)CC(F)C=C + hydrogen bromide, Br ⇌ C=CC(F)CC(F)C(C)Br: addition of hydrogen bromide to the C=C bond | -18.6
NCCC(O)CCO + methane, C ⇌ 1-propanol, CCCO + NCCCO: exchange of groups with methane | 8.6
NCCC(O)CCO ⇌ NCCC(O)CC=O + hydrogen, [H][H]: loss of hydrogen from the alcohol | 18.4
Cc1csc(C(C)C)n1 + chlorine, ClCl ⇌ Cc1csc(C(C)(C)Cl)n1 + hydrogen chloride, Cl: chlorination of a saturated carbon | -31.3
Cc1csc(C(C)C)n1 + nitric acid, O[N+](=O)[O-] ⇌ Cc1nc(C(C)C)sc1[N+](=O)[O-] + water, O: nitration of the aromatic ring with nitric acid | -25.5